Electron affinities of radicals (computed, gas phase, 298.15 K, ±2 kJ/mol)

{"radical": "O=C(O)[C]1CC(Cl)C(=O)O1", "anion": "O=C(O)[C-]1CC(Cl)C(=O)O1", "electron_affinity_kj_per_mol": 211.3}
{"radical": "[O]C(=O)C1CC(Cl)C(=O)O1", "anion": "O=C1OC(C(=O)[O-])CC1Cl", "electron_affinity_kj_per_mol": 423.0}
{"radical": "O=C1OC(C(=O)O)C[C]1Cl", "anion": "O=C1OC(C(=O)O)C[C-]1Cl", "electron_affinity_kj_per_mol": 254.9}
{"radical": "O=C(O)[C]1CC(F)C(=O)O1", "anion": "O=C(O)[C-]1CC(F)C(=O)O1", "electron_affinity_kj_per_mol": 208.4}
{"radical": "[O]C(=O)C1CC(F)C(=O)O1", "anion": "O=C1OC(C(=O)[O-])CC1F", "electron_affinity_kj_per_mol": 423.1}
{"radical": "O=C1OC(C(=O)O)C[C]1F", "anion": "O=C1OC(C(=O)O)C[C-]1F", "electron_affinity_kj_per_mol": 235.9}
{"radical": "O=C(O)[C]1CC(O)C(=O)O1", "anion": "O=C(O)[C-]1CC(O)C(=O)O1", "electron_affinity_kj_per_mol": 201.2}
{"radical": "[O]C(=O)C1CC(O)C(=O)O1", "anion": "O=C1OC(C(=O)[O-])CC1O", "electron_affinity_kj_per_mol": 431.5}
{"radical": "O=C1OC(C(=O)O)C[C]1O", "anion": "O=C1OC(C(=O)O)C[C-]1O", "electron_affinity_kj_per_mol": 189.6}
{"radical": "O=C(O)[C]1CC(S)C(=O)O1", "anion": "O=C(O)[C-]1CC(S)C(=O)O1", "electron_affinity_kj_per_mol": 201.5}
{"radical": "[O]C(=O)C1CC(S)C(=O)O1", "anion": "O=C1OC(C(=O)[O-])CC1S", "electron_affinity_kj_per_mol": 420.5}
{"radical": "O=C1OC(C(=O)O)C[C]1S", "anion": "O=C1OC(C(=O)O)C[C-]1S", "electron_affinity_kj_per_mol": 231.9}
{"radical": "O=C1OC(C(=O)O)CC1[S]", "anion": "O=C1OC(C(=O)O)CC1[S-]", "electron_affinity_kj_per_mol": 338.5}